Geometry (computed, gas phase, Å, at the energy minimum)

ON[C@@H]1CCC[C@@H]2CCCC[C@H]2[C@H]1SCc1ccccc1, C18H27NOS:

Rotational constants (GHz): 0.393, 0.227, 0.191

48
ON[C@@H]1CCC[C@@H]2CCCC[C@H]2[C@H]1SCc1ccccc1
C -1.188 0.359 4.194
H -0.484 0.697 0.812
C 0.810 0.894 2.937
C 1.192 0.347 -2.953
C 1.548 1.792 1.989
H 0.989 2.846 -2.025
H -2.192 0.617 4.501
H -1.709 -2.808 -1.107
N -2.005 1.877 -0.906
H 1.239 -3.514 -1.404
H -0.627 3.268 -2.540
H 1.520 -0.087 -3.900
S 1.782 1.059 0.339
H 1.038 2.750 1.893
C -0.554 2.065 -0.788
H -0.358 2.907 -0.111
H 2.043 0.916 -2.571
C 0.054 1.334 -3.216
H -2.378 2.703 -1.363
H -0.905 0.819 -3.301
H 1.165 -2.290 -3.530
C -0.296 -1.674 0.044
H 2.390 -0.551 3.066
C 0.431 -2.060 -2.754
H -0.515 -1.850 -3.265
C 1.391 -0.291 3.394
H 1.808 -1.071 -1.472
C -0.168 -0.490 -0.916
C -0.015 2.441 -2.164
H 1.156 -2.051 4.591
C 0.263 -3.258 -1.827
C 0.045 0.814 -0.136
H -1.146 -1.478 5.302
H 2.561 1.987 2.341
H -0.950 2.118 2.982
H -0.760 -3.783 0.003
H -3.036 1.134 0.509
C 0.694 -1.138 4.242
H -1.029 -1.439 0.820
H -1.135 -0.372 -1.417
C -0.485 1.209 3.343
C -0.705 -2.944 -0.693
O -2.565 1.965 0.419
C -0.602 -0.816 4.644
C 0.878 -0.811 -1.992
H 0.230 1.814 -4.181
H -0.078 -4.129 -2.388
H 0.661 -1.825 0.553

ON[C@@H]1CCC[C@H]2CCCC[C@@H]2[C@H]1SCc1ccccc1, C18H27NOS:

Rotational constants (GHz): 0.342, 0.245, 0.172

48
ON[C@@H]1CCC[C@H]2CCCC[C@@H]2[C@H]1SCc1ccccc1
H -0.710 0.377 5.338
H -2.510 1.733 4.312
H 2.259 0.259 -0.505
C -2.328 -0.742 1.996
C -1.324 -1.506 2.586
H -0.423 -1.118 -2.820
H 2.497 3.970 0.125
H -3.993 -1.006 0.667
O -0.999 -3.533 -2.758
C 1.916 0.276 -2.635
H -2.696 -2.189 0.461
S -2.329 -0.109 -0.711
H 3.298 2.253 -1.490
C 1.228 -2.008 -1.742
H -0.307 -0.953 0.221
C -2.174 0.827 3.829
C -0.220 -1.535 -1.826
H -0.998 -2.419 2.103
C -2.750 0.426 2.633
H -0.788 -4.386 -2.375
H -0.971 1.555 0.862
H 2.771 0.776 -3.096
H 0.607 0.932 1.300
H 1.559 -1.940 -0.703
C -1.161 0.063 4.407
H 1.054 0.529 -3.257
H 2.051 -1.595 -3.681
H -0.310 1.489 -1.551
C -0.741 -1.105 3.786
H 1.725 2.875 -1.953
H 0.040 -1.706 4.231
H -2.054 -2.320 -1.684
N -1.108 -2.682 -1.599
H 1.262 -3.062 -2.014
C -0.533 -0.490 -0.744
H 0.063 3.588 -0.100
H 3.195 -1.431 -2.364
C 0.638 2.957 0.585
C 2.247 2.282 -1.194
H -3.524 1.030 2.175
C 0.210 0.868 -0.807
C 1.693 0.853 -1.234
H 2.687 2.406 0.903
C 0.076 1.545 0.563
C -2.912 -1.144 0.675
C 2.098 2.955 0.161
C 2.163 -1.229 -2.658
H 0.525 3.385 1.582

C1C[C@@H]2CC[C@@H]3CCSC[C@H]3[C@@H]2C1, C12H20S:

Rotational constants (GHz): 1.197, 0.540, 0.419

33
C1C[C@@H]2CC[C@@H]3CCSC[C@H]3[C@@H]2C1
H -1.063 -2.961 -0.773
C 2.823 0.674 1.959
H 1.935 -0.772 -0.230
H -1.143 2.489 -1.191
H 3.616 0.555 1.218
C 1.157 -0.633 0.535
H 2.381 -1.416 2.111
H -3.577 1.192 -1.227
H 0.390 -2.353 -1.544
C -1.142 -0.873 -1.301
C -2.436 -0.555 -0.533
C -0.336 0.431 -1.217
S 2.004 2.258 1.689
H -2.720 1.452 0.274
C -0.388 -2.103 -0.816
C 1.846 -0.488 1.891
H -1.407 -1.017 -2.353
H 0.437 0.455 -1.992
H -0.409 0.777 0.916
C 0.268 -1.872 0.537
H -3.272 -1.141 -0.914
H 0.863 -2.745 0.816
H 3.289 0.738 2.941
H 1.086 -0.361 2.666
C -1.425 1.476 -1.477
H 0.690 2.736 -0.190
H 2.043 1.702 -0.637
H -0.492 -1.755 1.315
H -2.325 -0.811 0.521
C -2.653 0.966 -0.699
C 0.354 0.614 0.145
C 1.251 1.849 0.102
H -1.644 1.495 -2.546

OB(O)/C=C/[C@@H]1C[C@@H]2OCO[C@]2(O)[C@@H]1C(F)F, C9H13BF2O5:

Rotational constants (GHz): 0.626, 0.363, 0.284

30
OB(O)/C=C/[C@@H]1C[C@@H]2OCO[C@]2(O)[C@@H]1C(F)F
O -0.276 -1.744 0.419
H 1.934 0.394 -2.277
H 1.926 1.639 -0.300
B -2.441 2.233 0.662
H 0.961 -1.742 -2.431
C 0.969 0.358 -1.770
H -2.208 -1.824 -0.234
C 0.950 -1.563 -0.256
H -1.116 -3.108 -0.876
C 1.620 -0.400 1.879
H -2.965 3.095 2.311
H -3.824 2.006 -0.698
H 1.963 -2.977 0.550
H 2.759 -0.507 0.118
C -1.298 1.567 -0.155
C -1.209 -2.055 -0.592
F 2.172 -1.565 2.345
C 1.705 -0.393 0.379
O -0.891 -1.216 -1.671
O 1.680 -2.747 -0.341
C 1.154 0.867 -0.331
H 0.611 -0.331 2.274
H -1.502 1.153 -1.138
F 2.360 0.617 2.392
H 0.265 0.947 -2.354
C -0.058 1.456 0.338
C 0.529 -1.098 -1.666
O -2.182 2.710 1.912
O -3.719 2.359 0.186
H 0.128 1.866 1.327

OB(O)/C=C/[C@@H]1C[C@@H]2OCO[C@]2(O)[C@H]1C(F)F, C9H13BF2O5:

Rotational constants (GHz): 0.798, 0.253, 0.213

30
OB(O)/C=C/[C@@H]1C[C@@H]2OCO[C@]2(O)[C@H]1C(F)F
H -1.103 -0.410 2.303
H 2.170 1.709 1.384
H -0.093 1.286 0.820
C 2.421 0.658 1.271
C -3.487 -1.409 -1.088
O -3.107 -1.466 0.265
O -2.351 -0.932 -1.779
H -0.009 -0.917 -1.275
H 3.578 -1.713 1.631
H -2.144 1.592 -2.134
H -3.726 -2.407 -1.439
H -0.791 -1.678 1.111
O 4.294 -1.082 1.681
C -1.851 0.097 -0.956
C 0.382 1.072 -1.834
B 3.890 0.219 1.559
H 1.442 0.861 -1.959
C -1.024 -0.619 1.239
O -2.426 1.333 -1.251
H -2.882 0.495 0.907
C -2.299 -0.315 0.465
F 0.269 2.341 -1.365
H 5.699 0.830 1.870
H -4.326 -0.720 -1.225
O 4.829 1.193 1.692
C -0.314 0.076 -0.940
H 1.659 -1.227 0.710
F -0.196 1.063 -3.074
C 1.449 -0.167 0.863
C 0.046 0.238 0.549